Effects of one substituent, computed (gas phase)

Length of the C-O bond

substituent	molecule	length of the C-O bond (Å)
methoxymethyl	COCCCCO	1.413
trimethylsilyl	C[Si](C)(C)CCCO	1.419
silyl	OCCC[SiH3]	1.422
cyclobutyl	OCCCC1CCC1	1.424
4-nitrophenyl	O=[N+]([O-])c1ccc(CCCO)cc1	1.424

Length of the C=S bond

substituent	molecule	length of the C=S bond (Å)
nitro	NCCC(=S)[N+](=O)[O-]	1.599
H	NCCC=S	1.616
phenoxy	NCCC(=S)Oc1ccccc1	1.623
tert-butyl	CC(C)(C)C(=S)CCN	1.628
ethynyl	C#CC(=S)CCN	1.631

Length of the N:N bond

substituent	molecule	length of the N:N bond (Å)
methoxycarbonyl	COC(=O)c1cc(C#N)[nH]n1	1.328
acetyl	CC(=O)c1cc(C#N)[nH]n1	1.328
methylsulfonyl	CS(=O)(=O)c1cc(C#N)[nH]n1	1.329
ethynyl	C#Cc1cc(C#N)[nH]n1	1.331
hydroxymethyl	N#Cc1cc(CO)n[nH]1	1.336